Calculated bond strengths of CN=NCS(C)=O (gas phase, 298.15 K, ±1.8 kJ/mol)

bond: radicals formed, bond dissociation enthalpy (kJ/mol)
- C-N: [CH3] + CS(=O)CN=[N], 232.5
- C-N: CN=[N] + [CH2]S(C)=O, 214.8
- C-S: [CH2]N=NC + C[S]=O, 165.9
- C-S: CN=NC[S]=O + [CH3], 231.1
- C-H: [CH2]N=NCS(C)=O + [H], 364.3
- C-H: CN=N[CH]S(C)=O + [H], 370.0
- C-H: [CH2]S(=O)CN=NC + [H], 425.3